Proton affinities of CNC(=O)OCC(=O)OC (calculated, isolated molecules, 298.15 K, ±2 kJ/mol)

| ion formed | atom | proton affinity (kJ/mol) |
| --- | --- | --- |
| CNC(=[OH+])OCC(=O)OC | O | 899.2 |
| CNC(=O)[OH+]CC(=O)OC | O | 796.6 |